**Reaction energies, computed (gas phase, 298.15 K, ±0.7 kcal/mol)**

reaction                                                                                                      type                                                       ΔH (kcal/mol)
CC(C)C1C=CC(O)CC1 + hydrogen bromide (Br) ⇌ CC(C)C1CCC(O)C(Br)C1                                              reverse of the loss of hydrogen bromide                    -20.3
CC(C)C1CCC(O)C(Cl)C1 + hydrogen bromide (Br) ⇌ CC(C)C1CCC(O)C(Br)C1 + hydrogen chloride (Cl)                  reverse of the exchange of bromine for chlorine            -1.9
hydrogen cyanide (C#N) + CC1CCC(S)C(C)C1 ⇌ CC1CC(C#N)CCC1S + methane (C)                                      reverse of the exchange of groups with methane             -9.3
CC1CC(C(N)=O)CCC1S ⇌ CC1CC(C#N)CCC1S + water (O)                                                              reverse of the addition of water to the C≡N bond           16.6
CC1CC(Cc2ccccc2)CC(Cl)C1F + hydrogen chloride (Cl) ⇌ CC1CC(Cc2ccccc2)CCC1F + chlorine (ClCl)                  reverse of the chlorination of a saturated carbon          30.3
CC1CCC(F)C(C)C1 + toluene (Cc1ccccc1) ⇌ CC1CC(Cc2ccccc2)CCC1F + methane (C)                                   reverse of the exchange of groups with methane             -3.3
CC1CCCC(C)C1 + carbon dioxide (O=C=O) ⇌ CC1CCC(C(=O)O)C(C)C1                                                  reverse of the loss of carbon dioxide                      5.2
CC1CCC(C)C(C)C1 + formic acid (O=CO) ⇌ CC1CCC(C(=O)O)C(C)C1 + methane (C)                                     reverse of the exchange of groups with methane             -9.9
CC1CCC(C)C(C(=O)O)C1 + fluoroform (FC(F)F) ⇌ CC1CCC(C(F)(F)F)C(C(=O)O)C1 + methane (C)                        reverse of the exchange of groups with methane             -7.6
CNC(=O)C1CC(C)CCC1C(F)(F)F + water (O) ⇌ CC1CCC(C(F)(F)F)C(C(=O)O)C1 + methylamine (CN)                       reverse of the condensation of the acid with methylamine   7.6
CC1CCC(C2CC2)C(N)C1 + hydrogen bromide (Br) ⇌ CC1CCC(C2CC2)C(Br)C1 + ammonia (N)                              reverse of the exchange of bromine for amino               -6.6
CC1CCC(C2CC2)C(Cl)C1 + hydrogen bromide (Br) ⇌ CC1CCC(C2CC2)C(Br)C1 + hydrogen chloride (Cl)                  reverse of the exchange of bromine for chlorine            -2.4
CC1CCC=C(C=O)C1 + water (O) ⇌ CC1CCC(O)C(C=O)C1                                                               reverse of the loss of water                               -6.7
COC(O)C1CC(C)CCC1O ⇌ CC1CCC(O)C(C=O)C1 + methanol (CO)                                                        reverse of the addition of methanol to the carbonyl group  12.4
CC1CCC(S(C)(=O)=O)CC1Cc1ccccc1Cl + hydrogen chloride (Cl) ⇌ CC1CCC(S(C)(=O)=O)CC1Cc1ccccc1 + chlorine (ClCl)  reverse of the chlorination of the aromatic ring           28.6
CC1CCC(S(C)(=O)=O)CC1C + toluene (Cc1ccccc1) ⇌ CC1CCC(S(C)(=O)=O)CC1Cc1ccccc1 + methane (C)                   reverse of the exchange of groups with methane             -5.3
CC1CCC(S)C(Cl)C1F + hydrogen chloride (Cl) ⇌ CC1CCC(S)CC1F + chlorine (ClCl)                                  reverse of the chlorination of a saturated carbon          29.7
CC1C(F)CC(S)CC1Cl + hydrogen chloride (Cl) ⇌ CC1CCC(S)CC1F + chlorine (ClCl)                                  reverse of the chlorination of a saturated carbon          30.8
CCC1C=CCCC1C(C)(C)C + hydrogen bromide (Br) ⇌ CCC1CC(Br)CCC1C(C)(C)C                                          reverse of the loss of hydrogen bromide                    -17.1
ethane (CC) + CC1CC(Br)CCC1C(C)(C)C ⇌ CCC1CC(Br)CCC1C(C)(C)C + methane (C)                                    reverse of the exchange of groups with methane             -1.9
CCC1CC(C)CCC1Cl + formic acid (O=CO) ⇌ CCC1CC(C(=O)O)CCC1Cl + methane (C)                                     reverse of the exchange of groups with methane             -8.9
CCC1CC(C(=O)OC)CCC1Cl + water (O) ⇌ CCC1CC(C(=O)O)CCC1Cl + methanol (CO)                                      reverse of the esterification with methanol                4.4
CCC1CC(C(N)=O)CC(Cl)C1OC + hydrogen chloride (Cl) ⇌ CCC1CC(C(N)=O)CCC1OC + chlorine (ClCl)                    reverse of the chlorination of a saturated carbon          31.4
CCC1CC(C(=O)O)CCC1OC + ammonia (N) ⇌ CCC1CC(C(N)=O)CCC1OC + water (O)                                         reverse of the hydrolysis of the C(=O)-N bond              -0.5